Bond strengths (calculated, isolated molecules, 298.15 K, ±0.5 kcal/mol)

**NCC1CCC(C(=O)Nc2cnc(C(F)(F)F)nc2)C1**

bond: radicals formed | bond dissociation enthalpy (kcal/mol)
C-N: amino radical ([NH2]) + [CH2]C1CCC(C(=O)Nc2cnc(C(F)(F)F)nc2)C1 | 90.0
C-C: [CH2]N + O=C(Nc1cnc(C(F)(F)F)nc1)C1C[CH]CC1 | 83.6
C-C: NCC1C[CH]CC1 + O=[C]Nc1cnc(C(F)(F)F)nc1 | 91.1
C-N: NCC1CCC([C]=O)C1 + [NH]c1cnc(C(F)(F)F)nc1 | 89.9
C-N: [NH]C(=O)C1CCC(CN)C1 + FC(F)(F)c1nc[c]cn1 | 116.3
C-C: NCC1CCC(C(=O)Nc2cn[c]nc2)C1 + F[C](F)F | 105.1
C-F: NCC1CCC(C(=O)Nc2cnc([C](F)F)nc2)C1 + fluorine atom ([F]) | 118.2
N-H: [NH]CC1CCC(C(=O)Nc2cnc(C(F)(F)F)nc2)C1 + hydrogen atom ([H]) | 99.2
C-H: N[CH]C1CCC(C(=O)Nc2cnc(C(F)(F)F)nc2)C1 + hydrogen atom ([H]) | 95.1
C-H: NC[C]1CCC(C(=O)Nc2cnc(C(F)(F)F)nc2)C1 + hydrogen atom ([H]) | 95.9
C-H: NCC1[CH]CC(C(=O)Nc2cnc(C(F)(F)F)nc2)C1 + hydrogen atom ([H]) | 97.8
C-H: NCC1C[CH]C(C(=O)Nc2cnc(C(F)(F)F)nc2)C1 + hydrogen atom ([H]) | 98.6
C-H: NCC1CC[C](C(=O)Nc2cnc(C(F)(F)F)nc2)C1 + hydrogen atom ([H]) | 93.1
N-H: NCC1CCC(C(=O)[N]c2cnc(C(F)(F)F)nc2)C1 + hydrogen atom ([H]) | 103.9
C-H: NCC1CCC(C(=O)Nc2[c]nc(C(F)(F)F)nc2)C1 + hydrogen atom ([H]) | 105.9
C-H: NCC1[CH]C(C(=O)Nc2cnc(C(F)(F)F)nc2)CC1 + hydrogen atom ([H]) | 95.6

**O=C(O)C(F)Cc1ccccc1**

C-O: O=[C]C(F)Cc1ccccc1 + hydroxyl radical ([OH]) | 108.9
C-C: O=[C]O + F[CH]Cc1ccccc1 | 90.1
C-F: O=C(O)[CH]Cc1ccccc1 + fluorine atom ([F]) | 105.0
C-C: O=C(O)[CH]F + benzyl radical ([CH2]c1ccccc1) | 73.6
C-C: [CH2]C(F)C(=O)O + phenyl radical ([c]1ccccc1) | 104.8
O-H: [O]C(=O)C(F)Cc1ccccc1 + hydrogen atom ([H]) | 111.1
C-H: O=C(O)[C](F)Cc1ccccc1 + hydrogen atom ([H]) | 91.3
C-H: O=C(O)C(F)[CH]c1ccccc1 + hydrogen atom ([H]) | 91.3
C-H: O=C(O)C(F)Cc1[c]cccc1 + hydrogen atom ([H]) | 113.4
C-H: O=C(O)C(F)Cc1c[c]ccc1 + hydrogen atom ([H]) | 112.9
C-H: O=C(O)C(F)Cc1cc[c]cc1 + hydrogen atom ([H]) | 113.0

**O=C1CC(Cl)CCN1S**

C-Cl: O=C1C[CH]CCN1S + chlorine atom ([Cl]) | 84.5
N-S: O=C1CC(Cl)CC[N]1 + sulfanyl radical ([SH]) | 69.0
C-H: O=C1[CH]C(Cl)CCN1S + hydrogen atom ([H]) | 93.7
C-H: O=C1C[C](Cl)CCN1S + hydrogen atom ([H]) | 96.7
C-H: O=C1CC(Cl)[CH]CN1S + hydrogen atom ([H]) | 99.5
C-H: O=C1CC(Cl)C[CH]N1S + hydrogen atom ([H]) | 92.2
S-H: O=C1CC(Cl)CCN1[S] + hydrogen atom ([H]) | 76.1

**C=CC(Cc1ccccc1)OC=N**

C-C: vinyl radical ([CH]=C) + N=CO[CH]Cc1ccccc1 | 99.7
C-C: C=C[CH]OC=N + benzyl radical ([CH2]c1ccccc1) | 62.9
C-C: [CH2]C(C=C)OC=N + phenyl radical ([c]1ccccc1) | 104.7
C-O: C=C[CH]Cc1ccccc1 + N=C[O] | 68.8
C-O: C=CC([O])Cc1ccccc1 + [CH]=N | 99.2
C-H: [CH]=CC(Cc1ccccc1)OC=N + hydrogen atom ([H]) | 111.8
C-H: C=[C]C(Cc1ccccc1)OC=N + hydrogen atom ([H]) | 109.7
C-H: C=C[C](Cc1ccccc1)OC=N + hydrogen atom ([H]) | 85.2
C-H: C=CC([CH]c1ccccc1)OC=N + hydrogen atom ([H]) | 90.8
C-H: C=CC(Cc1[c]cccc1)OC=N + hydrogen atom ([H]) | 112.7
C-H: C=CC(Cc1c[c]ccc1)OC=N + hydrogen atom ([H]) | 112.5
C-H: C=CC(Cc1cc[c]cc1)OC=N + hydrogen atom ([H]) | 112.8
C-H: C=CC(Cc1ccccc1)O[C]=N + hydrogen atom ([H]) | 100.8
N-H: C=CC(Cc1ccccc1)OC=[N] + hydrogen atom ([H]) | 99.0

**CC(C)(C)N1CCC(N)CC1=O**

C-C: methyl radical ([CH3]) + C[C](C)N1CCC(N)CC1=O | 82.1
C-N: tert-butyl radical (C[C](C)C) + NC1CC[N]C(=O)C1 | 85.7
C-N: CC(C)(C)N1CC[CH]CC1=O + amino radical ([NH2]) | 85.7
C-H: [CH2]C(C)(C)N1CCC(N)CC1=O + hydrogen atom ([H]) | 101.4
C-H: CC(C)(C)N1[CH]CC(N)CC1=O + hydrogen atom ([H]) | 90.6
C-H: CC(C)(C)N1C[CH]C(N)CC1=O + hydrogen atom ([H]) | 100.8
C-H: CC(C)(C)N1CC[C](N)CC1=O + hydrogen atom ([H]) | 91.6
N-H: CC(C)(C)N1CCC([NH])CC1=O + hydrogen atom ([H]) | 100.9
C-H: CC(C)(C)N1CCC(N)[CH]C1=O + hydrogen atom ([H]) | 94.3

**CN(C)CC=NCC(N)=O**

C-N: methyl radical ([CH3]) + C[N]CC=NCC(N)=O | 79.2
C-N: C[N]C + [CH2]C=NCC(N)=O | 68.0
C-C: [CH2]N(C)C + [CH]=NCC(N)=O | 83.3
C-N: CN(C)CC=[N] + [CH2]C(N)=O | 73.2
C-C: [CH2]N=CCN(C)C + N[C]=O | 77.4
C-N: CN(C)CC=NC[C]=O + amino radical ([NH2]) | 101.8
C-H: [CH2]N(C)CC=NCC(N)=O + hydrogen atom ([H]) | 93.0
C-H: CN(C)[CH]C=NCC(N)=O + hydrogen atom ([H]) | 78.4
C-H: CN(C)C[C]=NCC(N)=O + hydrogen atom ([H]) | 98.5
C-H: CN(C)CC=N[CH]C(N)=O + hydrogen atom ([H]) | 84.0
N-H: CN(C)CC=NCC([NH])=O + hydrogen atom ([H]) | 116.1

**Oc1nc2ccc(Cl)cc2[nH]1**

C-O: hydroxyl radical ([OH]) + Clc1ccc2n[c][nH]c2c1 | 121.0
C-Cl: Oc1nc2cc[c]cc2[nH]1 + chlorine atom ([Cl]) | 97.1
O-H: [O]c1nc2ccc(Cl)cc2[nH]1 + hydrogen atom ([H]) | 81.2
C-H: Oc1nc2[c]cc(Cl)cc2[nH]1 + hydrogen atom ([H]) | 114.8
C-H: Oc1nc2c[c]c(Cl)cc2[nH]1 + hydrogen atom ([H]) | 114.7
C-H: Oc1nc2ccc(Cl)[c]c2[nH]1 + hydrogen atom ([H]) | 115.4
N-H: OC1=Nc2ccc(Cl)cc2[N]1 + hydrogen atom ([H]) | 93.7

**CC(=O)Nc1cscc1C(=O)O**

C-C: methyl radical ([CH3]) + O=[C]Nc1cscc1C(=O)O | 89.7
C-N: acetyl radical (C[C]=O) + [NH]c1cscc1C(=O)O | 85.2
C-N: CC([NH])=O + O=C(O)c1[c]csc1 | 118.0
C-C: CC(=O)Nc1[c]csc1 + O=[C]O | 114.3
C-O: CC(=O)Nc1cscc1[C]=O + hydroxyl radical ([OH]) | 110.6
C-H: [CH2]C(=O)Nc1cscc1C(=O)O + hydrogen atom ([H]) | 97.7
N-H: CC(=O)[N]c1cscc1C(=O)O + hydrogen atom ([H]) | 98.5
C-H: CC(=O)Nc1[c]scc1C(=O)O + hydrogen atom ([H]) | 118.6
C-H: CC(=O)Nc1cs[c]c1C(=O)O + hydrogen atom ([H]) | 119.0
O-H: CC(=O)Nc1cscc1C([O])=O + hydrogen atom ([H]) | 112.3